## Calculated conformers (isolated molecules, atoms numbered as in the SMILES, hydrogens last, ±0.4 kJ/mol)

### N#CCC(O)(O)c1ccc([N+](=O)[O-])cc1

conformer: shape | energy above the lowest (kJ/mol)
- 1: C2-C3-C4-O5 -67°; C3-C4-O5-H18 177°; C3-C4-O6-H19 -57°; C3-C4-C7-C8 78°; C9-C10-N11-O12 -1° | 0.0
- 2: C2-C3-C4-O5 62°; C3-C4-O5-H18 -175°; C3-C4-O6-H19 -66°; C3-C4-C7-C8 -94°; C9-C10-N11-O12 3° | 4.5
- 3: C2-C3-C4-O5 -62°; C3-C4-O5-H18 57°; C3-C4-O6-H19 -56°; C3-C4-C7-C8 -89°; C9-C10-N11-O12 180° | 8.5
- 4: C2-C3-C4-O5 178°; C3-C4-O5-H18 175°; C3-C4-O6-H19 159°; C3-C4-C7-C8 -86°; C9-C10-N11-O12 -2° | 11.1

### C[C@H]1CC[C@H]2CS[C@@]3(CO)CC[C@H]3[C@@H]2N[C@H]1CO

- 1: S7-C8-C9-O10 60°; C8-C9-O10-H32 -51°; N15-C16-C17-O18 -53°; C16-C17-O18-H43 45°; hydrogen bond O18-H···N15 2.18 Å | 0.0
- 2: S7-C8-C9-O10 60°; C8-C9-O10-H32 -52°; N15-C16-C17-O18 44°; C16-C17-O18-H43 -55° | 9.8
- 3: S7-C8-C9-O10 -53°; C8-C9-O10-H32 65°; N15-C16-C17-O18 44°; C16-C17-O18-H43 -54° | 11.6
- 4: S7-C8-C9-O10 -52°; C8-C9-O10-H32 64°; N15-C16-C17-O18 179°; C16-C17-O18-H43 174° | 14.9
- 5: S7-C8-C9-O10 61°; C8-C9-O10-H32 -58°; N15-C16-C17-O18 55°; C16-C17-O18-H43 -39°; hydrogen bond O18-H···N15 2.19 Å | 15.0

### C[C@H]1CC[C@H]2CS[C@@]3(CO)CC[C@H]3[C@@H]2N[C@@H]1CO

- 1: S7-C8-C9-O10 -67°; C8-C9-O10-H32 53°; N15-C16-C17-O18 -52°; C16-C17-O18-H43 65° | 0.0
- 2: S7-C8-C9-O10 -73°; C8-C9-O10-H32 161°; N15-C16-C17-O18 55°; C16-C17-O18-H43 -43°; hydrogen bond O18-H···N15 2.18 Å | 8.0
- 3: S7-C8-C9-O10 63°; C8-C9-O10-H32 -67°; N15-C16-C17-O18 -52°; C16-C17-O18-H43 65° | 8.6
- 4: S7-C8-C9-O10 172°; C8-C9-O10-H32 77°; N15-C16-C17-O18 55°; C16-C17-O18-H43 -44°; hydrogen bond O18-H···N15 2.20 Å | 8.7
- 5: S7-C8-C9-O10 -179°; C8-C9-O10-H32 75°; N15-C16-C17-O18 57°; C16-C17-O18-H43 -177°; hydrogen bond N15-H···O18 2.16 Å | 8.9